Computed conformers of CC(=N)OC(C)=O (gas phase, atoms numbered as in the SMILES, hydrogens last, from a machine-learned potential, ±0.004 eV)

{"conformer": "1", "shape": "C1-C2-O4-C5 179°; C2-O4-C5-C6 -179°; hydrogen bond N3-H···O7 2.00 Å", "delta_e_ev": 0.000}
{"conformer": "2", "shape": "C1-C2-O4-C5 -71°; C2-O4-C5-C6 178°", "delta_e_ev": 0.036}
{"conformer": "3", "shape": "C1-C2-O4-C5 77°; C2-O4-C5-C6 178°", "delta_e_ev": 0.083}
{"conformer": "4", "shape": "C1-C2-O4-C5 -166°; C2-O4-C5-C6 43°", "delta_e_ev": 0.161}